Effects of one substituent (computed, gas phase, 298.15 K, ±0.02 eV)

Bond dissociation enthalpy:

substituent,molecule,product,bond dissociation enthalpy (eV)
formyl,O=CCNCCO,O=C[CH]NCCO + [H],3.195
acetyl,CC(=O)CNCCO,CC(=O)[CH]NCCO + [H],3.343
vinyl,C=CCNCCO,C=C[CH]NCCO + [H],3.467
phenyl,OCCNCc1ccccc1,OCCN[CH]c1ccccc1 + [H],3.523
methoxycarbonyl,COC(=O)CNCCO,COC(=O)[CH]NCCO + [H],3.536
carboxy,O=C(O)CNCCO,O=C(O)[CH]NCCO + [H],3.564
ethynyl,C#CCNCCO,C#C[CH]NCCO + [H],3.573
cyano,N#CCNCCO,N#C[CH]NCCO + [H],3.603
nitro,O=[N+]([O-])CNCCO,O=[N+]([O-])[CH]NCCO + [H],3.666
carbamoyl,NC(=O)CNCCO,NC(=O)[CH]NCCO + [H],3.764
methylthio,CSCNCCO,CS[CH]NCCO + [H],3.889
methylsulfonyl,CS(=O)(=O)CNCCO,CS(=O)(=O)[CH]NCCO + [H],3.930
acetamido,CC(=O)NCNCCO,CC(=O)N[CH]NCCO + [H],3.931
aminomethyl,NCCNCCO,NC[CH]NCCO + [H],3.933
mercapto,OCCNCS,OCCN[CH]S + [H],3.939
cyclopropyl,OCCNCC1CC1,OCCN[CH]C1CC1 + [H],3.987
trifluoromethyl,OCCNCC(F)(F)F,OCCN[CH]C(F)(F)F + [H],3.992
amino,NCNCCO,N[CH]NCCO + [H],3.997
methyl,CCNCCO,C[CH]NCCO + [H],4.005
benzyl,OCCNCCc1ccccc1,OCCN[CH]Cc1ccccc1 + [H],4.009
isopropyl,CC(C)CNCCO,CC(C)[CH]NCCO + [H],4.014
hydroxymethyl,OCCNCCO,OC[CH]NCCO + [H],4.018
H,CNCCO,[CH2]NCCO + [H],4.019
ethyl,CCCNCCO,CC[CH]NCCO + [H],4.026
tert-butyl,CC(C)(C)CNCCO,CC(C)(C)[CH]NCCO + [H],4.033
dimethylamino,CN(C)CNCCO,CN(C)[CH]NCCO + [H],4.084
hydroxy,OCCNCO,O[CH]NCCO + [H],4.134
acetoxy,CC(=O)OCNCCO,CC(=O)O[CH]NCCO + [H],4.174
methoxy,COCNCCO,CO[CH]NCCO + [H],4.181
chloro,OCCNCCl,OCCN[CH]Cl + [H],4.189
bromo,OCCNCBr,OCCN[CH]Br + [H],4.203
fluoro,OCCNCF,OCCN[CH]F + [H],4.329

substituent,molecule,product,bond dissociation enthalpy (eV)
methyl,CC(Cc1ccccc1)c1ccccc1,CC(Cc1ccccc1)c1c[c]ccc1 + [H],4.872
H,c1ccc(CCc2ccccc2)cc1,[c]1cccc(CCc2ccccc2)c1 + [H],4.877
methoxy,COC(Cc1ccccc1)c1ccccc1,COC(Cc1ccccc1)c1c[c]ccc1 + [H],4.883
propynyl,CC#CC(Cc1ccccc1)c1ccccc1,CC#CC(Cc1ccccc1)c1c[c]ccc1 + [H],4.884
bromo,BrC(Cc1ccccc1)c1ccccc1,BrC(Cc1ccccc1)c1c[c]ccc1 + [H],4.888
cyanomethyl,N#CCC(Cc1ccccc1)c1ccccc1,N#CCC(Cc1ccccc1)c1c[c]ccc1 + [H],4.889
methylsulfonyl,CS(=O)(=O)C(Cc1ccccc1)c1ccccc1,CS(=O)(=O)C(Cc1ccccc1)c1c[c]ccc1 + [H],4.894
cyano,N#CC(Cc1ccccc1)c1ccccc1,N#CC(Cc1ccccc1)c1c[c]ccc1 + [H],4.897

Deprotonation enthalpy:

substituent,molecule,product,deprotonation enthalpy (eV)
4-cyanophenyl,C=C(C)C(N)(O)Cc1ccc(C#N)cc1,C=C(C)C(N)([O-])Cc1ccc(C#N)cc1,15.309
cyano,C=C(C)C(N)(O)CC#N,C=C(C)C(N)([O-])CC#N,15.370
acetyl,C=C(C)C(N)(O)CC(C)=O,C=C(C)C(N)([O-])CC(C)=O,15.545
dimethylphosphino,C=C(C)C(N)(O)CP(C)C,C=C(C)C(N)([O-])CP(C)C,15.675
benzyl,C=C(C)C(N)(O)CCc1ccccc1,C=C(C)C(N)([O-])CCc1ccccc1,15.678
phenyl,C=C(C)C(N)(O)Cc1ccccc1,C=C(C)C(N)([O-])Cc1ccccc1,15.682
H,C=C(C)C(C)(N)O,C=C(C)C(C)(N)[O-],15.930
methoxy,C=C(C)C(N)(O)COC,C=C(C)C(N)([O-])COC,15.946